## Enthalpies of isomers, calculated (isolated molecules, 298.15 K)

### C12H11N3O2 (±3 kJ/mol)

isomer,enthalpy above the lowest of these (kJ/mol)
O=C(O)N(Cc1ccccc1)c1ncccn1,0
COc1ccccc1C(=O)c1cc(N)ncn1,107
O=C(Nc1cccc2cnccc12)N[C@H]1CO1,129
O=Cc1nnc(C[C@H]2CNc3ccccc32)o1,188
O=C(c1ncccn1)[C@H]1COCc2c[nH]cc21,193
Cc1cc(C#N)ccc1[C@](C)(O)c1conn1,277
CCc1cncc2ccc(/C=C/[N+](=O)[O-])nc12,368
O=[N+]([O-])c1cnnc(CCc2ccccc2)c1,446

### C12H21BClN3O4S (±1.3 kJ/mol)

isomer,enthalpy above the lowest of these (kJ/mol)
CO[C@H]1C[C@@H](B(O)O)[C@H](Cl)CN1[C@H](OC(C)C)c1nncs1,0
CO[C@H]1C[C@H](B(O)O)[C@@H](Cl)CN1[C@H](OC(C)C)c1nncs1,2
CO[C@H]1C[C@H](B(O)O)[C@@H](Cl)CN1[C@@H](OC(C)C)c1nncs1,18

### C13H13ClO2 (±1.1 kJ/mol)

isomer,enthalpy above the lowest of these (kJ/mol)
C=C/C=C(/C(=O)COC)c1ccc(Cl)cc1,0
C=C/C=C(\C(=O)COC)c1ccc(Cl)cc1,5

### C16H23N3O (±4 kJ/mol)

isomer,enthalpy above the lowest of these (kJ/mol)
CC(C)c1cc(CNc2ccnnc2C(C)(C)C)co1,0
CC(C)(C)C#C[C@H]1[C@@H](C#N)CN1/C=N/[C@H]1CCCOC1,169

### C8H16OS (±0.8 kJ/mol)

isomer,enthalpy above the lowest of these (kJ/mol)
CCO[C@H]1CCCC[C@@H]1S,0
CCO[C@H]1CCCC[C@H]1S,1

### C3H5F2NS (±1.4 kJ/mol)

isomer,enthalpy above the lowest of these (kJ/mol)
N=C(CS)C(F)F,0
FC(F)[N@]1C[C@H]1S,75